Conformers, computed (gas phase, atoms numbered as in the SMILES, hydrogens last, from a machine-learned potential, ±0.4 kJ/mol)

C=C[C@@H]1[C@H](N(C)C)[C@@H](Oc2cnsc2)N(C#N)[C@H]1NN

conformer,shape,energy above the lowest (kJ/mol)
1,C1-C2-C3-C4 -132°; C3-C4-N5-C6 65°; C4-C8-O9-C10 -149°; C8-O9-C10-C11 156°; N15-C18-N19-N20 57°,0.00
2,C1-C2-C3-C4 -133°; C3-C4-N5-C6 -177°; C4-C8-O9-C10 -167°; C8-O9-C10-C11 174°; N15-C18-N19-N20 -69°,3.76
3,C1-C2-C3-C4 -133°; C3-C4-N5-C6 -177°; C4-C8-O9-C10 65°; C8-O9-C10-C11 -96°; N15-C18-N19-N20 -63°,5.06
4,C1-C2-C3-C4 -132°; C3-C4-N5-C6 64°; C4-C8-O9-C10 -137°; C8-O9-C10-C11 -41°; N15-C18-N19-N20 56°,5.08
5,C1-C2-C3-C4 115°; C3-C4-N5-C6 66°; C4-C8-O9-C10 -159°; C8-O9-C10-C11 167°; N15-C18-N19-N20 -70°,20.01

C=C[C@@H]1[C@@](N)(C#Cc2ccccn2)CN[C@]1(F)CN

conformer,shape,energy above the lowest (kJ/mol)
1,C1-C2-C3-C4 -110°; C3-C4-N5-H24 -176°; N15-C16-C18-N19 164°; C16-C18-N19-H35 -57°,0.00
2,C1-C2-C3-C4 -113°; C3-C4-N5-H24 -177°; N15-C16-C18-N19 59°; C16-C18-N19-H35 57°,2.15
3,C1-C2-C3-C4 -24°; C3-C4-N5-H24 -177°; N15-C16-C18-N19 -39°; C16-C18-N19-H35 -57°; hydrogen bond N15-H···N19 2.16 Å; hydrogen bond N19-H···N5 2.21 Å,4.14
4,C1-C2-C3-C4 -118°; C3-C4-N5-H24 -47°; N15-C16-C18-N19 59°; C16-C18-N19-H35 -172°,4.46
5,C1-C2-C3-C4 -114°; C3-C4-N5-H24 -54°; N15-C16-C18-N19 -51°; C16-C18-N19-H35 45°,5.40